# Calculated conformers (isolated molecules, atoms numbered as in the SMILES, hydrogens last, ±0.4 kJ/mol)

## CC(=O)O/C=C\[C@@H](O)P(C)C

conformer: shape, relative energy (kJ/mol)
- 1: C1-C2-O4-C5 178°; C2-O4-C5-C6 175°; C5-C6-C7-O8 143°; C6-C7-O8-H18 171°; C6-C7-P9-C10 61°, 0.00
- 2: C1-C2-O4-C5 179°; C2-O4-C5-C6 178°; C5-C6-C7-O8 -30°; C6-C7-O8-H18 37°; C6-C7-P9-C10 -77°, 0.78
- 3: C1-C2-O4-C5 179°; C2-O4-C5-C6 179°; C5-C6-C7-O8 135°; C6-C7-O8-H18 69°; C6-C7-P9-C10 167°, 1.95
- 4: C1-C2-O4-C5 -177°; C2-O4-C5-C6 -65°; C5-C6-C7-O8 103°; C6-C7-O8-H18 -59°; C6-C7-P9-C10 -75°; hydrogen bond O8-H···O3 2.04 Å, 4.71
- 5: C1-C2-O4-C5 -178°; C2-O4-C5-C6 -65°; C5-C6-C7-O8 106°; C6-C7-O8-H18 -60°; C6-C7-P9-C10 173°; hydrogen bond O8-H···O3 2.10 Å, 5.93

## CC(=O)O/C=C/[C@@H](O)c1ccc(C#N)cc1

- 1: C1-C2-O4-C5 -180°; C2-O4-C5-C6 -179°; C5-C6-C7-O8 117°; C6-C7-O8-H23 -51°; C6-C7-C9-C10 65°, 0.00
- 2: C1-C2-O4-C5 -180°; C2-O4-C5-C6 -178°; C5-C6-C7-O8 120°; C6-C7-O8-H23 176°; C6-C7-C9-C10 97°, 4.64
- 3: C1-C2-O4-C5 -178°; C2-O4-C5-C6 -178°; C5-C6-C7-O8 121°; C6-C7-O8-H23 178°; C6-C7-C9-C10 93°, 4.65
- 4: C1-C2-O4-C5 178°; C2-O4-C5-C6 173°; C5-C6-C7-O8 -4°; C6-C7-O8-H23 177°; C6-C7-C9-C10 114°, 5.38

## CC(=O)O/C=C\[C@@H](O)c1ccc(C(F)(F)F)cc1

- 1: C1-C2-O4-C5 -180°; C2-O4-C5-C6 -178°; C5-C6-C7-O8 129°; C6-C7-O8-H25 -56°; C6-C7-C9-C10 66°, 0.00
- 2: C1-C2-O4-C5 -175°; C2-O4-C5-C6 -66°; C5-C6-C7-O8 103°; C6-C7-O8-H25 -59°; C6-C7-C9-C10 66°; hydrogen bond O8-H···O3 2.04 Å, 0.04
- 3: C1-C2-O4-C5 180°; C2-O4-C5-C6 -178°; C5-C6-C7-O8 129°; C6-C7-O8-H25 -56°; C6-C7-C9-C10 -119°, 0.17
- 4: C1-C2-O4-C5 -179°; C2-O4-C5-C6 -174°; C5-C6-C7-O8 129°; C6-C7-O8-H25 -54°; C6-C7-C9-C10 67°, 0.23
- 5: C1-C2-O4-C5 -180°; C2-O4-C5-C6 -177°; C5-C6-C7-O8 143°; C6-C7-O8-H25 -180°; C6-C7-C9-C10 91°, 2.19

## CC(=O)O/C=C\[C@@H](O)c1ccc(F)cc1

- 1: C1-C2-O4-C5 -179°; C2-O4-C5-C6 -174°; C5-C6-C7-O8 127°; C6-C7-O8-H22 -55°; C6-C7-C9-C10 -112°, 0.00
- 2: C1-C2-O4-C5 179°; C2-O4-C5-C6 -179°; C5-C6-C7-O8 125°; C6-C7-O8-H22 -55°; C6-C7-C9-C10 63°, 0.00
- 3: C1-C2-O4-C5 -180°; C2-O4-C5-C6 -177°; C5-C6-C7-O8 129°; C6-C7-O8-H22 -54°; C6-C7-C9-C10 64°, 0.04
- 4: C1-C2-O4-C5 -176°; C2-O4-C5-C6 -66°; C5-C6-C7-O8 104°; C6-C7-O8-H22 -59°; C6-C7-C9-C10 -101°; hydrogen bond O8-H···O3 2.06 Å, 0.27

## CC(=O)O/C=C/[C@@H](O)c1ccccc1

- 1: C1-C2-O4-C5 -180°; C2-O4-C5-C6 178°; C5-C6-C7-O8 116°; C6-C7-O8-H21 -50°; C6-C7-C9-C10 73°, 0.00
- 2: C1-C2-O4-C5 180°; C2-O4-C5-C6 -178°; C5-C6-C7-O8 117°; C6-C7-O8-H21 -49°; C6-C7-C9-C10 74°, 0.03
- 3: C1-C2-O4-C5 178°; C2-O4-C5-C6 175°; C5-C6-C7-O8 116°; C6-C7-O8-H21 -50°; C6-C7-C9-C10 -108°, 0.06
- 4: C1-C2-O4-C5 -179°; C2-O4-C5-C6 -177°; C5-C6-C7-O8 121°; C6-C7-O8-H21 172°; C6-C7-C9-C10 97°, 2.14
- 5: C1-C2-O4-C5 179°; C2-O4-C5-C6 173°; C5-C6-C7-O8 -6°; C6-C7-O8-H21 169°; C6-C7-C9-C10 -65°, 2.34

## CC(=O)O/C=C\[C@@H](O)c1ccncc1

- 1: C1-C2-O4-C5 180°; C2-O4-C5-C6 -179°; C5-C6-C7-O8 126°; C6-C7-O8-H21 -54°; C6-C7-C9-C10 65°, 0.00
- 2: C1-C2-O4-C5 -176°; C2-O4-C5-C6 -66°; C5-C6-C7-O8 104°; C6-C7-O8-H21 -60°; C6-C7-C9-C10 62°; hydrogen bond O8-H···O3 2.05 Å, 0.04
- 3: C1-C2-O4-C5 -178°; C2-O4-C5-C6 -177°; C5-C6-C7-O8 128°; C6-C7-O8-H21 -54°; C6-C7-C9-C10 67°, 0.05
- 4: C1-C2-O4-C5 -180°; C2-O4-C5-C6 -176°; C5-C6-C7-O8 143°; C6-C7-O8-H21 -180°; C6-C7-C9-C10 -90°, 2.39
- 5: C1-C2-O4-C5 -180°; C2-O4-C5-C6 180°; C5-C6-C7-O8 149°; C6-C7-O8-H21 180°; C6-C7-C9-C10 -85°, 2.56